Bond dissociation enthalpy by substituent, calculated (isolated molecules, 298.15 K, ±0.5 kcal/mol)

substituent: molecule, product, bond dissociation enthalpy (kcal/mol)
hydroxy: O=[N+]([O-])c1cccc(O)c1, O=[N+]([O-])c1[c]c(O)ccc1 + [H], 116.3
tert-butyl: CC(C)(C)c1cccc([N+](=O)[O-])c1, CC(C)(C)c1[c]c([N+](=O)[O-])ccc1 + [H], 114.1
H: nitrobenzene (O=[N+]([O-])c1ccccc1), O=[N+]([O-])c1[c]cccc1 + [H], 115.6
amino: Nc1cccc([N+](=O)[O-])c1, Nc1[c]c([N+](=O)[O-])ccc1 + [H], 116.1
acetoxy: CC(=O)Oc1cccc([N+](=O)[O-])c1, CC(=O)Oc1[c]c([N+](=O)[O-])ccc1 + [H], 116.5